Computed electron affinities of radicals (isolated molecules, 298.15 K, machine-learned potential, ±0.5 kcal/mol):

radical,anion,electron affinity (kcal/mol)
COC(C)([NH])OC,COC(C)([NH-])OC,36.5
[CH2]C(=O)C(C)(OC)OC,[CH2-]C(=O)C(C)(OC)OC,46.4
COC(C)(OC)B([O])O,COC(C)(OC)B([O-])O,66.7
COC(C)(OC)C([O])=O,COC(C)(OC)C(=O)[O-],84.1